Computed bond dissociation enthalpies (gas phase, 298.15 K, some bonds left out, ±2 kJ/mol):

CC(C)BC[SiH3]

bond: radicals formed, bond dissociation enthalpy (kJ/mol)
C-C: [CH3] + C[CH]BC[SiH3], 321.5
C-B: C[CH]C + [BH]C[SiH3], 409.5
C-B: [BH]C(C)C + [CH2][SiH3], 444.1
C-Si: [CH2]BC(C)C + [SiH3], 353.5
C-H: C[C](C)BC[SiH3] + [H], 352.9
B-H: CC(C)[B]C[SiH3] + [H], 434.6
C-H: CC(C)B[CH][SiH3] + [H], 407.6
Si-H: CC(C)BC[SiH2] + [H], 377.2

FC(F)(F)c1nccs1

C-F: [F] + F[C](F)c1nccs1, 486.3
C-C: F[C](F)F + [c]1nccs1, 438.7
C-H: FC(F)(F)c1n[c]cs1 + [H], 479.8
C-H: FC(F)(F)c1nc[c]s1 + [H], 497.8

C=C(C)CBP(C)C

C-C: C=[C]CBP(C)C + [CH3], 415.6
C-C: C=[C]C + [CH2]BP(C)C, 367.7
C-B: [CH2]C(=C)C + [BH]P(C)C, 355.9
C-P: C=C(C)CB[P]C + [CH3], 310.9
C-H: [CH]=C(C)CBP(C)C + [H], 469.2
C-H: [CH2]C(=C)CBP(C)C + [H], 371.1
C-H: C=C(C)[CH]BP(C)C + [H], 331.6
B-H: C=C(C)C[B]P(C)C + [H], 426.2
C-H: [CH2]P(C)BCC(=C)C + [H], 380.5

CC(=O)NC(CO)CO

C-C: [CH3] + O=[C]NC(CO)CO, 370.8
C-N: C[C]=O + [NH]C(CO)CO, 410.6
C-N: CC([NH])=O + OC[CH]CO, 417.1
C-C: CC(=O)N[CH]CO + [CH2]O, 346.2
C-O: [CH2]C(CO)NC(C)=O + [OH], 404.0
C-H: [CH2]C(=O)NC(CO)CO + [H], 411.5
C-H: CC(=O)N[C](CO)CO + [H], 390.6
C-H: CC(=O)NC([CH]O)CO + [H], 402.5